Electron affinities of radicals (computed, gas phase, 298.15 K, machine-learned potential, ±1.9 kJ/mol)

| radical | anion | electron affinity (kJ/mol) |
| --- | --- | --- |
| O=C([N]CO)OCBr | O=C([N-]CO)OCBr | 337 |
| [O]CNC(=O)OCBr | O=C(NC[O-])OCBr | 266 |